**Bond lengths and angles (computed, gas phase, atoms numbered as in the SMILES, hydrogens last)**

O=[N+]([O-])c1ncccc1Oc1ccccc1

| bond | length (Å) |
| --- | --- |
| O1=N2 | 1.217 |
| N2-O3 | 1.222 |
| N2-C4 | 1.473 |
| C4:N5 | 1.314 |
| N5:C6 | 1.335 |
| C6:C7 | 1.390 |
| C7:C8 | 1.388 |
| C8:C9 | 1.389 |
| C9-O10 | 1.358 |
| O10-C11 | 1.387 |
| C11:C12 | 1.388 |
| C12:C13 | 1.390 |
| C13:C14 | 1.391 |
| C14:C15 | 1.390 |
| C15:C16 | 1.391 |
| C9:C4 | 1.390 |
| C16:C11 | 1.385 |
| C6-H17 | 1.081 |
| C7-H18 | 1.080 |
| C8-H19 | 1.081 |
| C12-H20 | 1.081 |
| C13-H21 | 1.080 |
| C14-H22 | 1.080 |
| C15-H23 | 1.081 |
| C16-H24 | 1.080 |

| angle | value (degrees) |
| --- | --- |
| O1-N2-O3 | 126.5 |
| O1-N2-C4 | 117.5 |
| O3-N2-C4 | 116.0 |
| N2-C4-N5 | 115.6 |
| N2-C4-C9 | 118.7 |
| N5-C4-C9 | 125.8 |
| C4-N5-C6 | 116.9 |
| N5-C6-C7 | 122.7 |
| C6-C7-C8 | 119.3 |
| C7-C8-C9 | 118.5 |
| C8-C9-O10 | 123.8 |
| C8-C9-C4 | 116.9 |
| O10-C9-C4 | 119.1 |
| C9-O10-C11 | 116.8 |

OB(O)c1ccc(-c2ccc(F)cc2)s1

| bond | length (Å) |
| --- | --- |
| O1-B2 | 1.360 |
| B2-O3 | 1.366 |
| B2-C4 | 1.551 |
| C4:C5 | 1.377 |
| C5:C6 | 1.413 |
| C6:C7 | 1.376 |
| C7-C8 | 1.466 |
| C8:C9 | 1.398 |
| C9:C10 | 1.389 |
| C10:C11 | 1.382 |
| C11-F12 | 1.342 |
| C11:C13 | 1.383 |
| C13:C14 | 1.388 |
| C7:S15 | 1.717 |
| S15:C4 | 1.719 |
| C14:C8 | 1.398 |
| O1-H16 | 0.959 |
| O3-H17 | 0.956 |
| C5-H18 | 1.082 |
| C6-H19 | 1.079 |
| C9-H20 | 1.081 |
| C10-H21 | 1.080 |
| C13-H22 | 1.080 |
| C14-H23 | 1.081 |

| angle | value (degrees) |
| --- | --- |
| O1-B2-O3 | 118.4 |
| O1-B2-C4 | 118.4 |
| O3-B2-C4 | 123.2 |
| B2-C4-C5 | 129.3 |
| B2-C4-S15 | 121.0 |
| C5-C4-S15 | 109.7 |
| C4-C5-C6 | 113.9 |
| C5-C6-C7 | 112.6 |
| C6-C7-C8 | 127.8 |
| C6-C7-S15 | 110.6 |
| C8-C7-S15 | 121.6 |
| C7-C8-C9 | 121.2 |
| C7-C8-C14 | 120.2 |
| C9-C8-C14 | 118.6 |